Fish cut from diamond, C33H40, heated, 1.5 ps at each temperature, computed

| temperature (K) | bonds left from before heating | pieces | outcome |
| --- | --- | --- | --- |
| 300 | 100% | 1 | holds its shape |
| 700 | 100% | 1 | holds its shape |
| 1100 | 100% | 1 | holds its shape |
| 1600 | 100% | 1 | holds its shape |
| 2200 | 100% | 1 | holds its shape |